Reaction energies, computed (gas phase, 298.15 K, machine-learned potential, ±0.8 kcal/mol)

reaction: type, reaction enthalpy (kcal/mol), Gibbs energy of reaction (kcal/mol)
CC(=O)Nc1cccc(NCN)c1 + hydrogen bromide (Br) ⇌ CC(=O)Nc1cccc(NCBr)c1 + ammonia (N): reverse of the exchange of bromine for amino, -5.3, -5.7
CC(=O)Nc1cc(Cl)cc(NCBr)c1 + hydrogen chloride (Cl) ⇌ CC(=O)Nc1cccc(NCBr)c1 + chlorine (ClCl): reverse of the chlorination of the aromatic ring, 28.9, 28.2
CC(=O)Nc1ccc([N+](=O)[O-])c(NCBr)c1 + water (O) ⇌ CC(=O)Nc1cccc(NCBr)c1 + nitric acid (O[N+](=O)[O-]): reverse of the nitration of the aromatic ring with nitric acid, 31.7, 29.8
acetic acid (CC(=O)O) + Nc1cccc(NCBr)c1 ⇌ CC(=O)Nc1cccc(NCBr)c1 + water (O): reverse of the hydrolysis of the C(=O)-N bond, -1.6, 0.0
ethane (CC) + O=CNc1cccc(NCBr)c1 ⇌ CC(=O)Nc1cccc(NCBr)c1 + methane (C): reverse of the exchange of groups with methane, -8.7, -8.5
CC(=O)Nc1cccc(NCCl)c1 + hydrogen bromide (Br) ⇌ CC(=O)Nc1cccc(NCBr)c1 + hydrogen chloride (Cl): reverse of the exchange of bromine for chlorine, -2.7, -2.5
CC(=O)Nc1cccc(NC(Cl)Br)c1 + hydrogen chloride (Cl) ⇌ CC(=O)Nc1cccc(NCBr)c1 + chlorine (ClCl): reverse of the chlorination of a saturated carbon, 24.1, 23.5
O=C(CCl)Nc1cccc(NCBr)c1 + hydrogen chloride (Cl) ⇌ CC(=O)Nc1cccc(NCBr)c1 + chlorine (ClCl): reverse of the chlorination of a saturated carbon, 27.0, 25.6
ethane (CC) + N#CCNc1cccc(NC=O)c1 ⇌ CC(=O)Nc1cccc(NCC#N)c1 + methane (C): reverse of the exchange of groups with methane, -8.7, -8.6
CC(=O)Nc1cccc(NCC(N)=O)c1 ⇌ CC(=O)Nc1cccc(NCC#N)c1 + water (O): reverse of the addition of water to the C≡N bond, 22.1, 10.6
CC(=O)Nc1cc(Cl)cc(NCC#N)c1 + hydrogen chloride (Cl) ⇌ CC(=O)Nc1cccc(NCC#N)c1 + chlorine (ClCl): reverse of the chlorination of the aromatic ring, 29.2, 28.6
acetic acid (CC(=O)O) + N#CCNc1cccc(N)c1 ⇌ CC(=O)Nc1cccc(NCC#N)c1 + water (O): reverse of the hydrolysis of the C(=O)-N bond, -1.7, -0.2
CC(=O)Nc1cccc(NC(Cl)C#N)c1 + hydrogen chloride (Cl) ⇌ CC(=O)Nc1cccc(NCC#N)c1 + chlorine (ClCl): reverse of the chlorination of a saturated carbon, 26.3, 25.8
CC(=O)Nc1cccc(NCC#N)c1Cl + hydrogen chloride (Cl) ⇌ CC(=O)Nc1cccc(NCC#N)c1 + chlorine (ClCl): reverse of the chlorination of the aromatic ring, 29.5, 28.7
N#CCNc1cccc(NC(=O)CCl)c1 + hydrogen chloride (Cl) ⇌ CC(=O)Nc1cccc(NCC#N)c1 + chlorine (ClCl): reverse of the chlorination of a saturated carbon, 27.0, 25.7
CC(=O)Nc1cc(NCC#N)cc([N+](=O)[O-])c1 + water (O) ⇌ CC(=O)Nc1cccc(NCC#N)c1 + nitric acid (O[N+](=O)[O-]): reverse of the nitration of the aromatic ring with nitric acid, 30.5, 28.9
CNc1cccc(NC(C)=O)c1 + carbon dioxide (O=C=O) ⇌ CC(=O)Nc1cccc(NCC(=O)O)c1: reverse of the loss of carbon dioxide, 5.6, 16.4
CC(=O)Nc1cc(NCC(=O)O)ccc1[N+](=O)[O-] + water (O) ⇌ CC(=O)Nc1cccc(NCC(=O)O)c1 + nitric acid (O[N+](=O)[O-]): reverse of the nitration of the aromatic ring with nitric acid, 33.9, 31.9
CNC(=O)CNc1cccc(NC(C)=O)c1 + water (O) ⇌ CC(=O)Nc1cccc(NCC(=O)O)c1 + methylamine (CN): reverse of the condensation of the acid with methylamine, 8.5, 7.4
CC(=O)Nc1cc(Cl)cc(NCC(=O)O)c1 + hydrogen chloride (Cl) ⇌ CC(=O)Nc1cccc(NCC(=O)O)c1 + chlorine (ClCl): reverse of the chlorination of the aromatic ring, 28.3, 27.8
COC(=O)CNc1cccc(NC(C)=O)c1 + water (O) ⇌ CC(=O)Nc1cccc(NCC(=O)O)c1 + methanol (CO): reverse of the esterification with methanol, 5.1, 3.7
CC(=O)Nc1ccc(Cl)c(NCC(=O)O)c1 + hydrogen chloride (Cl) ⇌ CC(=O)Nc1cccc(NCC(=O)O)c1 + chlorine (ClCl): reverse of the chlorination of the aromatic ring, 30.1, 29.5
CCNc1cccc(NC(C)=O)c1 + formic acid (O=CO) ⇌ CC(=O)Nc1cccc(NCC(=O)O)c1 + methane (C): reverse of the exchange of groups with methane, -9.1, -6.9
O=C(O)CNc1cccc(NC(=O)CCl)c1 + hydrogen chloride (Cl) ⇌ CC(=O)Nc1cccc(NCC(=O)O)c1 + chlorine (ClCl): reverse of the chlorination of a saturated carbon, 26.6, 25.1